# Computed acidities (gas phase, 298.15 K, ±0.4 kcal/mol)

## CSCC=CN

ion formed: atom; deprotonation enthalpy (kcal/mol)
- CSCC=C[NH-]: N; 366.1

## CSCC=CO

- CSCC=C[O-]: O; 349.0